**Bonds broken and formed, calculated (isolated molecules, 298.15 K, bond dissociation enthalpies in kcal/mol, ±0.5 kcal/mol)**

OCc1ccncc1O + hydrogen fluoride, F -> Oc1cnccc1F + methanol, CO; broken C-C in OCc1ccncc1O 102.6, F-H in hydrogen fluoride, F 136.3; formed C-F in Oc1cnccc1F 125.7, C-H in methanol, CO 96.0; ΔH 238.9 - 221.7 = 17.2 kcal/mol